Computed proton affinities (gas phase, 298.15 K, machine-learned potential, ±0.5 kcal/mol)

O=C1CC(c2ccc([N+](=O)[O-])cc2)N1

ion formed                            atom  proton affinity (kcal/mol)
O=[N+]([O-])c1ccc(C2CC(=[OH+])N2)cc1  O     201.9

COCCC(C#N)CN

ion formed         atom  proton affinity (kcal/mol)
COCCC(C#N)C[NH3+]  N     226.5
COCCC(C#[NH+])CN   N     199.2

CC(=O)Oc1cccc(C=CCBr)c1

ion formed                   atom  proton affinity (kcal/mol)
CC(=[OH+])Oc1cccc(C=CCBr)c1  O     200.0

CC(C)C(N)NC(=O)c1ccccc1

ion formed                    atom  proton affinity (kcal/mol)
CC(C)C([NH3+])NC(=O)c1ccccc1  N     228.7
CC(C)C(N)NC(=[OH+])c1ccccc1   O     220.9

C#CCCc1cccc(S(C)(=O)=O)c1

ion formed                     atom  proton affinity (kcal/mol)
C#CCCc1cccc(S(C)(=O)=[OH+])c1  O     200.7

COCC(C)c1ccccc1

ion formed           atom  proton affinity (kcal/mol)
C[OH+]CC(C)c1ccccc1  O     203.2

Fc1nnno1

ion formed    atom  proton affinity (kcal/mol)
Fc1[nH+]nno1  N     175.8
Fc1n[nH+]no1  N     169.8
Fc1nn[nH+]o1  N     159.5

O=[N+]([O-])c1nc(Cl)cs1

ion formed                   atom  proton affinity (kcal/mol)
O=[N+]([O-])c1[nH+]c(Cl)cs1  N     195.7

CC(C)CNC(=O)CC1CO1

ion formed              atom  proton affinity (kcal/mol)
CC(C)CNC(=[OH+])CC1CO1  O     220.5

Nc1ccc(C2CC=CCC2)cc1

ion formed                 atom  proton affinity (kcal/mol)
[NH3+]c1ccc(C2CC=CCC2)cc1  N     213.4

CC(C)(C)C1COC(=O)C1CO

ion formed                 atom  proton affinity (kcal/mol)
CC(C)(C)C1COC(=[OH+])C1CO  O     210.6
CC(C)(C)C1C[OH+]C(=O)C1CO  O     188.0

N#CC1CC(CO)CCC1F

ion formed             atom  proton affinity (kcal/mol)
[NH+]#CC1CC(CO)CCC1F   N     194.2
N#CC1CC(C[OH2+])CCC1F  O     193.1